**Geometry and vibrations of O=S(=O)(Nc1ccccc1)[C@@H]1NCC[C@H]2CCC[C@@H]21, C14H20N2O2S, computed (gas phase, Å, at the energy minimum)**

Frequencies (harmonic, cm-1): 24, 36, 43, 91, 106, 124, 144, 170, 187, 228, 254, 292, 307, 313, 332, 337, 400, 413, 464, 469, 502, 510, 524, 567, 593, 622, 623, 631, 689, 706, 733, 765, 775, 794, 829, 836, 848, 898, 910, 911, 922, 925, 942, 981, 986, 995, 1005, 1017, 1026, 1051, 1054, 1086, 1106, 1120, 1139, 1152, 1171, 1174, 1181, 1190, 1201, 1206, 1244, 1250, 1255, 1276, 1297, 1305, 1309, 1320, 1329, 1332, 1342, 1346, 1352, 1369, 1385, 1402, 1416, 1420, 1434, 1486, 1494, 1502, 1510, 1511, 1519, 1521, 1533, 1640, 1651, 2989, 2995, 3028, 3038, 3043, 3044, 3049, 3066, 3085, 3092, 3096, 3100, 3119, 3170, 3188, 3197, 3212, 3227, 3545, 3586
Zero-point energy: 9.066 eV
Entropy at 298.15 K (vibrations below 60 cm^-1 counted as 60): 542.2 J/(mol K)
Rotational constants (GHz): 0.608, 0.252, 0.216

39
C14H20N2O2S
H -5.138 -1.058 -0.691
C 2.442 2.221 0.048
H 3.988 -1.763 -0.861
C 1.196 0.263 -0.533
H -4.203 3.012 0.248
H -0.060 -2.726 -1.164
C 2.994 -1.386 -1.109
O 0.804 -1.254 2.167
H -3.134 -1.809 0.541
C 3.411 1.100 -0.417
H 2.804 2.728 0.941
S -0.293 -1.350 1.253
N 0.621 -1.980 -1.221
H 2.151 -3.328 -1.553
H 0.232 2.154 0.056
H 2.665 -0.503 0.806
C -3.362 -0.758 0.456
C -4.805 1.027 -0.311
N -1.362 -0.202 1.768
H 4.345 1.097 0.143
H -2.172 2.267 1.430
H -0.871 0.559 2.213
C -2.520 0.183 1.048
H 2.996 -1.093 -2.162
H 2.026 -2.845 0.140
C 0.169 -0.855 -0.444
H 3.663 1.233 -1.471
H 1.021 1.260 1.368
C 1.087 1.527 0.312
C 2.623 -0.198 -0.244
C -4.491 -0.325 -0.230
C -2.828 1.541 0.966
H 1.167 0.563 -1.589
H -5.690 1.351 -0.839
O -1.007 -2.580 1.103
H 2.335 2.978 -0.728
C 1.960 -2.483 -0.893
C -3.971 1.958 0.298
H -0.795 -0.525 -0.843